Geometry (computed, gas phase, Å, at the energy minimum)

28
C10H15NO2
H -0.559 3.265 0.463
C -2.034 1.710 -0.197
H 1.880 -1.407 2.416
C 1.643 -1.386 -2.021
C 1.499 -0.947 1.516
H -0.304 -0.230 -0.680
H 3.168 -1.471 0.359
H -2.110 1.283 -1.199
H 1.429 2.068 -0.136
H -2.258 1.840 2.546
C 1.761 -0.359 -0.914
O -1.962 -0.550 0.542
H 0.657 -3.282 -2.553
C 1.155 -2.739 -1.761
C 0.461 1.606 -0.286
H 2.526 0.360 -1.223
O 2.548 -2.484 -1.993
C 2.205 -0.976 0.388
H -2.758 0.150 2.837
H -3.849 1.302 2.033
C -2.811 0.988 2.150
H -2.788 2.487 -0.083
H 1.479 -0.962 -3.005
N 0.502 0.355 -0.864
C -2.263 0.600 0.805
H 0.912 -3.024 -0.746
H 0.529 -0.473 1.569
C -0.657 2.279 0.036
SMILES: C=C[C@H](N/C=C\CC(C)=O)[C@@H]1CO1

28
C9H15NO2S
C 0.923 0.895 2.164
H -0.820 1.231 -3.683
H -4.159 -0.959 -2.242
H 2.129 2.616 2.341
C 1.694 0.236 1.073
H -0.432 1.153 -0.158
H 1.417 -1.137 -0.394
H 2.372 0.957 0.599
H 1.363 -1.463 3.556
N 0.860 -0.468 0.129
C -0.245 0.085 -1.962
C 0.033 0.321 -0.676
O -2.576 -0.493 -4.164
C -2.453 0.024 -3.076
H -2.969 -0.392 -1.036
C 1.686 -2.006 2.670
C -1.246 0.885 -2.742
H 0.850 -2.255 2.022
C 1.271 2.064 2.703
O 3.259 -1.833 0.573
H 0.055 0.355 2.523
H 0.232 -0.744 -2.474
H -1.563 1.748 -2.152
H 0.707 2.497 3.516
C -3.467 -0.166 -1.978
H -4.018 0.766 -1.842
H 2.229 -2.902 2.960
S 2.870 -1.015 1.751
SMILES: C=C[C@H](N/C=C/CC(C)=O)[S@@](C)=O

28
C9H15NO2S
C -2.941 1.519 2.519
C 0.927 1.808 1.499
C 1.608 -1.811 -0.639
H 0.700 -3.081 -2.116
H 2.755 -1.233 -2.343
H 1.245 0.865 1.059
H -1.261 0.685 -2.044
H 3.279 -2.726 -1.576
C 2.911 -1.718 -1.380
C -1.982 0.828 1.904
H -3.197 1.325 3.549
H 1.748 2.520 1.487
H -1.437 0.057 2.438
H -0.300 -2.739 -0.689
H -2.370 1.480 -0.100
N -1.019 -0.078 -0.122
S -0.365 2.545 0.494
C -1.549 1.085 0.501
C -0.832 -0.137 -1.491
H 3.641 -1.169 -0.795
C -0.206 -1.138 -2.131
H 0.568 1.673 2.517
H -0.379 -0.628 0.436
O 1.501 -1.445 0.520
H -0.128 -1.085 -3.205
O 0.172 2.614 -0.889
H -3.494 2.293 2.003
C 0.405 -2.310 -1.405
SMILES: C=C[C@H](N/C=C\CC(C)=O)[S@@](C)=O

25
C8H12N2O3
H -3.086 1.230 -0.935
O -2.096 3.745 0.697
H 0.040 3.326 -0.480
H -2.524 0.762 0.659
H -3.847 1.938 0.518
H 2.793 -4.443 -0.265
N 1.785 -0.190 0.342
C -0.024 1.177 -0.555
H 1.623 1.873 0.550
C 1.114 1.018 0.127
H -0.929 2.665 -1.795
C -1.914 2.722 0.077
C -0.648 2.527 -0.746
C 1.157 -1.401 0.001
H -0.550 0.324 -0.966
H 1.742 -3.577 -1.515
N -0.178 -1.578 0.790
H 0.826 -1.405 -1.034
H 2.308 -0.224 1.201
C 1.998 -2.589 0.326
C 2.188 -3.589 -0.530
H 2.434 -2.607 1.318
O -0.163 -1.290 1.972
C -2.916 1.597 0.077
O -1.133 -2.012 0.169
SMILES: C=C[C@H](N/C=C/CC(C)=O)[N+](=O)[O-]

25
C8H12N2O3
H 2.437 1.052 2.120
H -2.088 -2.953 -2.491
C -0.509 1.488 -0.108
H -1.354 2.068 0.243
N -2.020 -0.731 1.328
H -0.059 -0.422 -0.660
C 2.188 0.047 0.255
C -1.782 -2.036 -2.011
C 2.891 0.229 1.569
C 0.721 2.017 -0.086
H -2.857 0.368 -0.222
H 0.830 3.019 0.299
C -2.040 -0.353 -0.189
H 2.811 1.946 -0.531
C 1.944 1.289 -0.583
H -3.223 -2.168 -0.482
O -3.108 -0.974 1.827
H 2.840 -0.686 2.150
H 3.933 0.493 1.384
H -0.970 -1.481 -2.457
O 1.787 -1.038 -0.119
N -0.834 0.229 -0.602
C -2.402 -1.613 -0.914
O -0.948 -0.759 1.898
H 1.813 0.968 -1.618
SMILES: C=C[C@H](N/C=C\CC(C)=O)[N+](=O)[O-]

25
C7H14BNO2
H -1.781 0.424 0.660
C -0.916 -1.705 -3.623
H 0.740 0.242 -0.832
C -0.274 -0.050 -0.573
C -0.054 1.181 1.518
H -1.862 -1.370 -0.914
O 2.263 2.317 1.739
H 0.092 2.709 -0.477
H -0.165 -2.923 -2.022
H 0.844 -1.537 -2.388
H 0.077 0.847 4.255
C -0.848 -1.088 -1.186
C 0.466 0.017 3.677
N -0.886 0.793 0.369
O 0.943 2.917 -0.078
H -1.955 -2.022 -3.540
H 0.824 -0.822 1.792
H -0.682 1.812 2.157
H 0.870 -0.822 4.226
H -0.443 -2.304 -4.400
H -0.910 -0.663 -3.940
C -0.193 -1.864 -2.287
H 2.298 1.717 2.488
C 0.437 0.029 2.343
B 1.114 2.166 1.036
SMILES: C=C[C@H](N/C=C/CC)B(O)O